Calculated conformers (isolated molecules, atoms numbered as in the SMILES, hydrogens last, ±0.1 kcal/mol):

NS(=O)(=O)[C@]1(C(=O)c2nnsn2)OC[C@H]2NCCC[C@@H]2[C@@H]1C(F)F

| conformer | shape | relative energy (kcal/mol) |
| --- | --- | --- |
| 1 | H25-N1-S2-O3 1°; N1-S2-C5-C6 50°; S2-C5-C6-O7 -130°; C5-C6-C8-N9 69°; C20-C21-C22-F23 -49° | 0.00 |
| 2 | H25-N1-S2-O3 172°; N1-S2-C5-C6 -62°; S2-C5-C6-O7 36°; C5-C6-C8-N9 -43°; C20-C21-C22-F23 172°; hydrogen bond N1-H···O7 2.21 Å | 0.84 |
| 3 | H25-N1-S2-O3 39°; N1-S2-C5-C6 46°; S2-C5-C6-O7 -113°; C5-C6-C8-N9 -113°; C20-C21-C22-F23 -55° | 1.76 |
| 4 | H25-N1-S2-O3 32°; N1-S2-C5-C6 107°; S2-C5-C6-O7 118°; C5-C6-C8-N9 -163°; C20-C21-C22-F23 76°; hydrogen bond N1-H···N12 2.25 Å | 3.60 |
| 5 | H25-N1-S2-O3 -37°; N1-S2-C5-C6 -62°; S2-C5-C6-O7 18°; C5-C6-C8-N9 -23°; C20-C21-C22-F23 56°; hydrogen bond N1-H···O7 2.21 Å | 4.03 |

NS(=O)(=O)[C@]1(C(=O)c2nnsn2)OC[C@@H]2NCCC[C@H]2[C@H]1C(F)F

| conformer | shape | relative energy (kcal/mol) |
| --- | --- | --- |
| 1 | H25-N1-S2-O3 -14°; N1-S2-C5-C6 -65°; S2-C5-C6-O7 78°; C5-C6-C8-N9 -53°; C20-C21-C22-F23 71° | 0.00 |
| 2 | H25-N1-S2-O3 -48°; N1-S2-C5-C6 130°; S2-C5-C6-O7 -127°; C5-C6-C8-N9 -170°; C20-C21-C22-F23 -169° | 0.43 |
| 3 | H25-N1-S2-O3 -27°; N1-S2-C5-C6 -101°; S2-C5-C6-O7 -130°; C5-C6-C8-N9 7°; C20-C21-C22-F23 -56°; hydrogen bond N1-H···N9 2.23 Å | 1.54 |
| 4 | H25-N1-S2-O3 42°; N1-S2-C5-C6 42°; S2-C5-C6-O7 -109°; C5-C6-C8-N9 -119°; C20-C21-C22-F23 -92° | 1.66 |
| 5 | H25-N1-S2-O3 -102°; N1-S2-C5-C6 159°; S2-C5-C6-O7 -141°; C5-C6-C8-N9 -140°; C20-C21-C22-F23 -63° | 2.45 |